Calculated positions (Å), a molecule relaxed and distorted. Atoms in the order of the SMILES, hydrogens last

**CS(=O)(=O)[C@H]1N[C@@H]1C(F)F**

Relaxed:
atom x y z
C1 0.882 2.484 0.563
S2 -0.209 1.162 0.976
O3 -1.547 1.665 0.977
O4 0.325 0.481 2.121
C5 -0.026 0.056 -0.390
N6 1.071 -0.908 -0.356
C7 -0.292 -1.365 -0.095
C8 -0.875 -2.227 -1.166
F9 -0.580 -3.525 -0.911
F10 -2.225 -2.115 -1.168
H11 1.888 2.094 0.438
H12 0.524 2.968 -0.340
H13 0.844 3.175 1.403
H14 -0.273 0.490 -1.350
H15 1.556 -0.829 0.534
H16 -0.566 -1.628 0.919
H17 -0.496 -1.977 -2.156

0.784 eV higher:
atom x y z
C1 0.845 2.446 0.541
S2 -0.233 1.151 0.922
O3 -1.544 1.577 0.948
O4 0.339 0.473 2.102
C5 -0.055 0.050 -0.417
N6 1.111 -0.926 -0.353
C7 -0.246 -1.366 -0.056
C8 -0.914 -2.220 -1.166
F9 -0.572 -3.518 -0.925
F10 -2.217 -2.039 -1.163
H11 1.913 2.057 0.470
H12 0.544 3.009 -0.398
H13 0.920 3.155 1.395
H14 -0.246 0.493 -1.374
H15 1.671 -0.797 0.527
H16 -0.588 -1.568 0.843
H17 -0.476 -1.989 -2.105